Calculated geometry (isolated molecules, Å, at the energy minimum):

17
C8H7ClO
O -1.20 1.53 -2.17
C 0.60 0.02 -0.42
C 0.75 -1.14 1.70
H -1.05 -1.18 2.89
H 2.32 0.11 -1.67
H 1.33 -1.72 2.41
C -1.59 1.10 -1.10
C -1.31 -0.12 1.06
H 1.29 1.54 -1.79
C 1.32 -0.71 0.51
Cl -2.97 0.21 1.47
C -0.75 0.33 -0.15
H -2.62 1.28 -0.78
C 1.29 0.46 -1.68
C -0.58 -0.85 1.98
H 0.80 0.07 -2.57
H 2.36 -0.95 0.30

Structure: Cc1cccc(Cl)c1C=O

28
C7H15N3O3
C -0.97 -0.75 -0.41
H 2.45 1.64 0.35
C -0.17 0.32 0.35
N -1.07 1.32 0.86
C -1.51 -0.16 -1.70
H -1.76 1.54 0.16
N -0.47 2.54 1.26
H 2.73 0.58 -1.05
H 2.91 -0.40 1.49
H -1.78 -1.68 1.38
H -0.13 2.44 2.21
H 0.31 2.75 0.65
C 0.73 -0.27 1.44
H -0.26 -1.54 -0.64
O 0.76 0.90 -0.62
O 2.08 -1.68 0.08
H 0.35 -1.21 1.82
H -2.57 -2.17 -0.12
H -0.05 -1.08 -2.79
C 2.10 0.74 -0.18
H 2.94 -1.80 -0.33
N -0.94 -0.63 -2.84
C -2.12 -1.33 0.41
O -2.41 0.66 -1.71
H -1.17 -0.14 -3.69
H 0.82 0.44 2.26
C 2.09 -0.44 0.78
H -2.89 -0.58 0.57

Structure: C[C@@H](C(N)=O)[C@@]1(NN)C[C@@H](O)CO1

28
C7H15N3O3
O 1.96 -1.56 -1.33
C 0.76 -0.98 -1.78
H -2.05 -0.64 2.05
O 0.35 1.13 -0.76
H 1.62 2.06 1.84
H -1.62 1.48 -2.02
C -0.57 0.24 -0.10
C -0.41 -1.12 -0.81
H -0.44 1.29 1.74
H 2.02 -1.46 -0.37
H -2.71 0.25 -1.96
N -2.38 1.08 -1.48
H 1.89 0.85 -2.08
H -1.33 -1.34 -1.35
H -0.23 -1.93 -0.11
N -1.94 0.72 -0.19
N 2.00 1.14 1.95
H -0.66 -1.75 2.01
C -0.21 0.27 1.40
H 0.27 0.87 -2.82
H -2.03 1.55 0.38
C 0.86 0.54 -1.96
H -0.79 -0.56 3.30
H 0.55 -1.45 -2.74
C -0.98 -0.73 2.24
C 1.28 0.06 1.57
H 3.00 1.04 1.96
O 1.80 -1.04 1.42

Structure: C[C@@H](C(N)=O)[C@]1(NN)C[C@H](O)CO1

51
C16H27BrN2OS3Si
H -4.31 -1.87 -1.41
H 1.34 -2.01 -3.45
Br 0.24 -1.88 -5.67
H 0.77 1.41 -2.32
O -0.38 -3.13 -3.26
N -2.40 -0.90 1.85
H -0.51 4.80 1.82
H 0.36 -0.63 3.37
C 1.34 1.94 1.63
C -2.77 -0.69 -0.55
C -0.28 3.61 0.05
H -2.95 -3.05 -3.11
C 1.12 1.68 0.27
H -0.05 2.95 -2.60
C 0.01 2.09 -1.94
H -1.79 -0.10 1.72
C 0.31 2.49 -0.52
S 1.79 -4.19 -4.25
S -0.18 -1.30 -1.35
H 0.87 3.32 3.22
Si 2.31 0.75 2.71
C -1.41 -0.05 -0.89
H -0.92 4.25 -0.55
C 3.12 -0.54 1.63
H -1.26 -1.27 -3.49
H 4.16 1.05 4.33
H 3.70 -1.23 2.24
H -2.29 -3.34 -1.51
C 0.73 3.08 2.17
H -3.27 -0.55 2.22
C -2.46 -2.58 -2.26
H -0.99 0.41 0.00
H -3.55 -0.75 -2.54
H 3.15 2.49 4.27
C 1.13 -0.06 3.90
H 3.80 -0.09 0.90
H 1.58 0.81 -0.19
C 3.61 1.71 3.66
H 1.65 -0.76 4.56
H -3.45 0.13 -0.29
C 0.75 -2.77 -3.97
S -1.62 1.29 -2.10
N -2.69 -1.56 0.62
H 2.38 -1.12 1.08
H 0.63 0.68 4.53
H -1.96 -2.24 0.49
C -1.13 -2.04 -2.73
C -3.35 -1.46 -1.73
H 4.32 2.18 2.98
C -0.06 3.92 1.39
H 0.87 -4.87 -4.94

Structure: C[Si](C)(C)c1cccc(CS[C@@H]2S[C@@H](O[C@@H](S)Br)CC[C@H]2NN)c1